Distorted molecules: calculated positions (Å) and forces (eV/Å, ±0.009); atoms in the order of the SMILES, hydrogens last

## O=C(CO)C[SiH3]

Energy above the relaxed shape: 6.027 eV

atom x y z Fx Fy Fz
O1 -0.295 0.534 -1.541 3.694 -0.467 -4.294
C2 -0.406 -0.100 -0.495 -6.871 8.923 -6.768
C3 -1.464 0.669 0.008 -6.593 -0.672 6.258
O4 -2.106 1.922 -0.462 -1.955 -0.930 14.755
C5 0.275 -1.070 -0.032 4.927 -9.119 1.231
Si6 1.957 -0.285 0.338 2.149 -1.456 3.358
H7 -2.267 0.025 0.577 0.612 0.666 -1.629
H8 -1.121 1.003 0.887 1.773 1.543 3.862
H9 -1.922 1.804 -1.221 3.309 -1.130 -16.700
H10 0.322 -1.983 -0.783 0.643 2.161 0.689
H11 -0.303 -1.621 0.665 0.119 -0.042 1.970
H12 2.830 0.146 -0.808 -0.882 0.151 0.373
H13 2.822 -1.556 0.971 -1.109 1.741 -0.749
H14 1.775 0.772 1.670 0.184 -1.372 -2.357

## C=C/C=C/N[N+](=O)[O-]

Energy above the relaxed shape: 3.471 eV

atom x y z Fx Fy Fz
C1 2.426 0.850 1.462 4.371 4.766 5.444
C2 1.715 0.358 0.527 0.089 -0.858 -2.975
C3 0.320 0.309 0.360 2.461 5.034 9.603
C4 -0.281 -0.204 -0.549 -5.582 -7.336 -9.174
N5 -1.675 -0.185 -0.771 -5.714 5.080 7.915
N6 -2.502 -1.112 -1.263 4.843 -1.712 -4.064
O7 -1.789 -1.705 -2.053 -0.275 -3.225 -2.224
O8 -3.670 -1.245 -1.162 -1.920 0.915 1.736
H9 3.654 1.043 1.513 -3.467 -1.051 -0.793
H10 1.997 1.546 2.276 0.256 -1.806 -0.846
H11 2.276 0.222 -0.347 0.654 -1.326 -1.367
H12 -0.265 0.709 1.232 0.427 0.134 -0.934
H13 0.012 -0.988 -1.254 1.226 0.941 -0.155
H14 -2.337 0.087 0.119 2.633 0.443 -2.169